**Calculated conformers (isolated molecules, atoms numbered as in the SMILES, hydrogens last, ±0.1 kcal/mol)**

NCc1noc(/C=N/c2cncc3ccccc23)n1:

conformer: shape | energy above the lowest (kcal/mol)
- 1: H20-N1-C2-C3 -56°; N1-C2-C3-N4 -119°; O5-C6-C7-N8 0°; C7-N8-C9-C10 -44° | 0.00
- 2: H20-N1-C2-C3 -61°; N1-C2-C3-N4 120°; O5-C6-C7-N8 -1°; C7-N8-C9-C10 -45° | 0.03
- 3: H20-N1-C2-C3 60°; N1-C2-C3-N4 127°; O5-C6-C7-N8 4°; C7-N8-C9-C10 -42° | 1.08

NCc1noc(/C=N\c2cncc3ccccc23)n1:

- 1: H20-N1-C2-C3 -63°; N1-C2-C3-N4 122°; O5-C6-C7-N8 -164°; C7-N8-C9-C10 70° | 0.00
- 2: H20-N1-C2-C3 56°; N1-C2-C3-N4 119°; O5-C6-C7-N8 -169°; C7-N8-C9-C10 75° | 0.03
- 3: H20-N1-C2-C3 56°; N1-C2-C3-N4 124°; O5-C6-C7-N8 179°; C7-N8-C9-C10 -94° | 0.29
- 4: H20-N1-C2-C3 56°; N1-C2-C3-N4 121°; O5-C6-C7-N8 11°; C7-N8-C9-C10 68° | 0.40
- 5: H20-N1-C2-C3 -62°; N1-C2-C3-N4 120°; O5-C6-C7-N8 -8°; C7-N8-C9-C10 -74° | 0.41

C=C[C@@H](C=O)Cc1cccs1:

- 1: C1-C2-C3-C4 109°; C2-C3-C4-O5 119°; C2-C3-C6-C7 61°; C3-C6-C7-C8 -110° | 0.00
- 2: C1-C2-C3-C4 111°; C2-C3-C4-O5 102°; C2-C3-C6-C7 171°; C3-C6-C7-C8 94° | 0.04
- 3: C1-C2-C3-C4 109°; C2-C3-C4-O5 138°; C2-C3-C6-C7 -50°; C3-C6-C7-C8 -81° | 0.38
- 4: C1-C2-C3-C4 -25°; C2-C3-C4-O5 106°; C2-C3-C6-C7 165°; C3-C6-C7-C8 91° | 0.67
- 5: C1-C2-C3-C4 -26°; C2-C3-C4-O5 123°; C2-C3-C6-C7 62°; C3-C6-C7-C8 -99° | 0.71

CC1(C)CCC[C@@H]2[C@H](C1)[C@@H](CO)CCSN2C(C)(C)C:

- 1: C8-C10-C11-O12 59°; C10-C11-O12-H40 175°; S15-N16-C17-C18 -88° | 0.00
- 2: C8-C10-C11-O12 -179°; C10-C11-O12-H40 66°; S15-N16-C17-C18 150° | 0.74
- 3: C8-C10-C11-O12 -54°; C10-C11-O12-H40 -63°; S15-N16-C17-C18 174° | 1.48
- 4: C8-C10-C11-O12 -62°; C10-C11-O12-H40 71°; S15-N16-C17-C18 56° | 2.42
- 5: C8-C10-C11-O12 -78°; C10-C11-O12-H40 -66°; S15-N16-C17-C18 150° | 2.68